Geometry, computed (gas phase, Å, at the energy minimum):

17
C5H9NO2
C -0.727 0.587 1.654
H -0.172 1.948 -0.060
O 1.130 0.389 -1.444
C 0.167 -0.110 -0.651
H -2.280 -0.279 0.388
O -0.113 -1.288 -0.616
C -0.455 0.934 0.173
H 0.593 -0.658 2.536
N -0.378 -0.660 2.256
H -2.530 1.499 0.750
C -1.851 0.662 0.701
H 1.086 -1.112 -2.879
H -0.494 -1.412 1.589
C 1.799 -0.588 -2.248
H 2.508 -0.032 -2.849
H 2.312 -1.309 -1.617
H -0.596 1.429 2.317
SMILES: COC(=O)[C@H]1C[C@H]1N

17
C5H9NO2
H -1.325 -1.739 1.698
H 1.009 1.479 -2.888
C -0.482 -1.482 1.076
H -0.052 -2.267 0.474
H 0.519 1.087 2.930
C -0.524 -0.108 0.441
O 1.009 -0.614 -1.311
C 0.426 -0.420 1.576
O -0.560 0.963 -1.630
H -0.070 0.220 -3.507
C -0.025 1.148 -2.944
H 1.464 -0.507 1.276
H -0.645 1.908 -3.405
H -1.361 0.529 0.673
N 0.098 0.173 2.842
H 0.448 -0.397 3.600
C 0.070 0.025 -0.902
SMILES: COC(=O)[C@H]1C[C@@H]1N

30
C11H13N3O3
O -1.863 -0.823 -1.955
C 0.418 2.735 2.322
H 0.388 -3.342 0.053
O 0.088 -1.913 -2.118
H -0.556 -3.081 1.601
C 2.064 1.217 1.244
C -1.617 3.106 1.419
H 3.458 -0.225 0.601
H 0.282 -0.746 1.724
N 1.573 -0.872 0.061
H -1.863 -1.632 -3.868
H -0.926 -0.140 -3.678
H -1.819 -1.189 0.467
H 2.871 1.765 1.710
N -0.754 3.362 2.402
C -0.236 1.698 0.312
C 0.399 -1.275 0.790
H -2.711 -0.078 -3.622
H 1.134 2.943 3.110
H -2.578 3.600 1.477
C -0.127 -2.657 0.707
H 1.905 -2.104 -1.297
C -0.901 -1.549 0.030
C -0.818 -1.473 -1.441
C 0.747 1.849 1.294
H -0.054 1.074 -0.554
N -1.416 2.314 0.366
C 2.416 0.057 0.657
O 2.327 -1.956 -0.437
C -1.831 -0.662 -3.379
SMILES: COC(=O)[C@H]1C[C@H]1N(O)/C=C\c1cncnc1

29
C12H13NO3
C -1.748 -2.934 -0.634
O -1.126 1.815 1.038
H 2.766 1.157 0.429
H -1.334 -0.942 0.013
C 1.450 -0.903 -0.231
C -0.342 2.616 0.572
O -0.710 3.612 -0.239
H -2.684 3.779 0.385
C 1.783 1.227 0.867
H 0.074 0.045 0.973
C 0.993 -3.200 -1.009
O 2.565 -0.890 -0.728
H -1.885 -4.956 -1.341
C -2.112 3.658 -0.530
H 0.556 -5.189 -1.675
N 1.020 0.054 0.632
C -1.225 -4.131 -1.111
C 1.113 2.600 0.798
C 0.475 -2.004 -0.515
H 0.817 1.681 2.782
H 1.669 3.407 0.349
C 0.147 -4.262 -1.299
H 2.461 2.466 2.566
H 2.060 -3.273 -1.160
H -2.815 -2.824 -0.499
H -2.422 2.742 -1.027
C 1.598 2.007 2.110
H -2.244 4.512 -1.183
C -0.902 -1.873 -0.334
SMILES: COC(=O)[C@H]1C[C@H]1NC(=O)c1ccccc1

29
C12H13NO3
H 0.451 -0.592 -2.148
N -0.611 0.799 -0.143
C -1.525 0.418 -2.431
C -1.370 -0.027 -1.022
C 1.937 2.858 3.718
H 0.813 -0.326 3.349
H -2.455 0.179 -2.922
H 1.886 4.354 2.180
H -1.030 -4.703 -2.181
C 0.726 1.185 1.849
H -1.042 1.338 -2.725
C 1.640 1.540 4.052
H 0.391 -4.814 -3.258
H 1.875 1.165 5.037
C 1.033 2.504 1.515
C -0.615 -0.745 -2.112
C 1.042 0.704 3.118
O -2.275 -2.416 -2.452
H -2.182 -0.590 -0.582
H -0.878 1.764 -0.062
C -0.520 -4.270 -3.038
H 2.406 3.507 4.445
H -1.191 -4.276 -3.893
C 1.640 3.337 2.448
H 0.836 2.879 0.520
O -0.106 -2.932 -2.741
O 0.159 -0.975 1.029
C -1.110 -2.097 -2.447
C 0.076 0.232 0.896
SMILES: COC(=O)[C@H]1C[C@@H]1NC(=O)c1ccccc1

18
C5H9NO3
O -0.145 -1.412 -1.342
H 1.319 2.356 -0.011
H 0.105 -3.082 -0.138
N 0.794 1.171 1.644
H 0.018 0.562 1.890
C -0.446 -2.775 -1.023
C -0.494 -0.534 -0.394
C 0.545 1.690 0.339
H -1.629 1.646 0.618
H -1.061 2.856 -0.635
O -1.045 -0.850 0.638
H 2.504 0.568 2.203
H 0.241 0.985 -1.764
H -1.510 -2.894 -0.841
C -0.111 0.842 -0.755
C -0.853 1.965 -0.064
O 1.904 0.256 1.523
H -0.136 -3.350 -1.888
SMILES: COC(=O)[C@H]1C[C@H]1NO